Conformers of CN(C)[C@@H](CO)[C@H]1CCNC[C@H]1[N+](=O)[O-], calculated (gas phase, atoms numbered as in the SMILES, hydrogens last, from a machine-learned potential, ±0.004 eV)

conformer: shape | relative energy (eV)
1: C1-N2-C4-C5 79°; N2-C4-C5-O6 -164°; C4-C5-O6-H25 52°; N2-C4-C7-C8 62°; C11-C12-N13-O14 -58°; C4 on C7 equatorial; N13 on C12 axial | 0.000
2: C1-N2-C4-C5 -37°; N2-C4-C5-O6 -168°; C4-C5-O6-H25 180°; N2-C4-C7-C8 -56°; C11-C12-N13-O14 50°; C4 on C7 equatorial; N13 on C12 axial | 0.030
3: C1-N2-C4-C5 -53°; N2-C4-C5-O6 -153°; C4-C5-O6-H25 -180°; N2-C4-C7-C8 54°; C11-C12-N13-O14 -76°; C4 on C7 equatorial; N13 on C12 axial | 0.037
4: C1-N2-C4-C5 -54°; N2-C4-C5-O6 80°; C4-C5-O6-H25 90°; N2-C4-C7-C8 35°; C11-C12-N13-O14 -172°; C4 on C7 axial; N13 on C12 equatorial; hydrogen bond O6-H···O14 2.12 Å | 0.050
5: C1-N2-C4-C5 -78°; N2-C4-C5-O6 178°; C4-C5-O6-H25 54°; N2-C4-C7-C8 47°; C11-C12-N13-O14 -140°; C4 on C7 equatorial; N13 on C12 axial; hydrogen bond O6-H···O14 2.07 Å | 0.062